# Deprotonation enthalpies, computed (gas phase, 298.15 K, from a machine-learned potential, ±2 kJ/mol)

## CS(=O)(=O)CC(O)CS

ion formed              atom  deprotonation enthalpy (kJ/mol)
CS(=O)(=O)CC(O)C[S-]    S     1391
CS(=O)(=O)CC([O-])CS    O     1469
[CH2-]S(=O)(=O)CC(O)CS  C     1482
CS(=O)(=O)[CH-]C(O)CS   C     1487

## CSCC(O)CBr

ion formed     atom  deprotonation enthalpy (kJ/mol)
CSCC([O-])CBr  O     1494

## CSCC(O)CC#N

ion formed       atom  deprotonation enthalpy (kJ/mol)
CSCC([O-])CC#N   O     1486
CSCC(O)[CH-]C#N  C     1530

## CSCC(O)CC(N)=O

ion formed          atom  deprotonation enthalpy (kJ/mol)
CSCC(O)CC([NH-])=O  N     1455
CSCC([O-])CC(N)=O   O     1473
CSCC(O)[CH-]C(N)=O  C     1515

## CSCC(O)CC1CC1

ion formed        atom  deprotonation enthalpy (kJ/mol)
CSCC([O-])CC1CC1  O     1546

## CSCC(O)CCO

ion formed     atom  deprotonation enthalpy (kJ/mol)
CSCC([O-])CCO  O     1495
CSCC(O)CC[O-]  O     1506